## Calculated deprotonation enthalpies (isolated molecules, 298.15 K, ±2 kJ/mol)

### O=C(O)c1ccc2nc(C3CC3)[nH]c2c1

ion formed	atom	deprotonation enthalpy (kJ/mol)
O=C(O)c1ccc2nc(C3CC3)[n-]c2c1	N	1392.5
O=C([O-])c1ccc2nc(C3CC3)[nH]c2c1	O	1428.4

### CSC1=CCCS1(=O)=O

ion formed	atom	deprotonation enthalpy (kJ/mol)
CSC1=CC[CH-]S1(=O)=O	C	1534.0

### CCCC(=O)c1cccc(C=O)c1

ion formed	atom	deprotonation enthalpy (kJ/mol)
CC[CH-]C(=O)c1cccc(C=O)c1	C	1477.5

### CSCCC(S)CC1CC1

ion formed	atom	deprotonation enthalpy (kJ/mol)
CSCCC([S-])CC1CC1	S	1452.3

### O=P(O)(O)c1ccc(S)cc1

ion formed	atom	deprotonation enthalpy (kJ/mol)
O=P([O-])(O)c1ccc(S)cc1	O	1362.8
O=P(O)(O)c1ccc([S-])cc1	S	1377.3